Calculated conformers (isolated molecules, atoms numbered as in the SMILES, hydrogens last, ±0.4 kJ/mol):

ON[C@]12CCNC[C@]13CCO[C@@H]3CC[C@@H]2[C@H](O)c1nnon1:

conformer: shape | energy above the lowest (kJ/mol)
1: H23-O1-N2-C3 -102°; O1-N2-C3-C4 -51°; C14-C15-C16-O17 -172°; C15-C16-O17-H43 46°; C15-C16-C18-N19 -119°; N2 on C3 axial; C15 on C3 equatorial; C9 on C8 equatorial; C12 on C8 axial; N2 on C3 equatorial; C4 on C3 axial; C7 on C8 equatorial; C9 on C8 axial; O11 on C12 equatorial; C16 on C15 axial; hydrogen bond O1-H···O17 2.23 Å | 0.0
2: H23-O1-N2-C3 -127°; O1-N2-C3-C4 64°; C14-C15-C16-O17 -77°; C15-C16-O17-H43 -170°; C15-C16-C18-N19 -45° | 29.3

ON[C@]12CCNC[C@@]13CCO[C@H]3CC[C@H]2[C@@H](O)c1nnon1:

1: H23-O1-N2-C3 122°; O1-N2-C3-C4 -68°; C14-C15-C16-O17 72°; C15-C16-O17-H43 168°; C15-C16-C18-N19 53° | 0.0
2: H23-O1-N2-C3 123°; O1-N2-C3-C4 -67°; C14-C15-C16-O17 -62°; C15-C16-O17-H43 -170°; C15-C16-C18-N19 -69° | 3.4
3: H23-O1-N2-C3 130°; O1-N2-C3-C4 167°; C14-C15-C16-O17 -164°; C15-C16-O17-H43 52°; C15-C16-C18-N19 -67° | 7.3
4: H23-O1-N2-C3 123°; O1-N2-C3-C4 -65°; C14-C15-C16-O17 -65°; C15-C16-O17-H43 -171°; C15-C16-C18-N19 -60°; N2 on C3 axial; C15 on C3 equatorial; C9 on C8 axial; C12 on C8 equatorial; N2 on C3 axial; C4 on C3 equatorial; C7 on C8 equatorial; C9 on C8 axial; O11 on C12 equatorial; C16 on C15 axial | 12.1
5: H23-O1-N2-C3 121°; O1-N2-C3-C4 -68°; C14-C15-C16-O17 64°; C15-C16-O17-H43 157°; C15-C16-C18-N19 -130°; N2 on C3 axial; C15 on C3 equatorial; C9 on C8 axial; C12 on C8 equatorial; N2 on C3 axial; C4 on C3 equatorial; C7 on C8 equatorial; C9 on C8 axial; O11 on C12 equatorial; C16 on C15 axial; hydrogen bond O17-H···N19 2.26 Å | 12.4